Computed geometry (isolated molecules, Å, at the energy minimum)

C=CO[C@@H](/C=C\O)c1ccc(C(F)(F)F)cc1, C12H11F3O2:

28
C=CO[C@@H](/C=C\O)c1ccc(C(F)(F)F)cc1 C12H11F3O2
C 0.236 0.915 -0.617
F 0.222 4.118 2.409
C -2.860 -1.101 0.388
C 1.304 3.475 1.945
C -0.189 -1.566 -0.487
F 1.902 4.301 1.079
H -3.903 -0.961 0.620
H 2.027 -2.832 -2.904
C 0.613 2.119 -0.041
H 0.445 -1.081 2.111
F 2.133 3.316 2.983
C 0.171 -0.242 0.156
H 0.665 3.017 -0.639
C 0.496 -0.184 1.506
H 1.140 1.059 3.137
O -1.271 -1.420 -1.410
H -0.502 -2.264 0.298
H -0.648 -2.013 -3.060
C 1.096 -2.445 -2.515
H 1.876 -2.274 -0.613
C 0.940 2.166 1.311
H -2.156 -1.118 1.204
O 0.155 -2.347 -3.479
C 0.993 -2.129 -1.220
C 0.884 1.017 2.089
H -3.244 -1.173 -1.689
H -0.008 0.869 -1.669
C -2.517 -1.222 -0.892

Rotational constants (GHz): 0.954, 0.219, 0.204

CN(C)c1cccc(C(=O)OCS(C)(=O)=O)c1, C11H15NO4S:

32
CN(C)c1cccc(C(=O)OCS(C)(=O)=O)c1 C11H15NO4S
C -1.689 2.288 -1.403
H 0.738 -2.472 -3.471
O 2.018 -1.120 5.046
C -0.460 0.302 -2.090
C -1.036 -0.808 -4.168
H 3.082 -0.109 2.678
H -2.412 3.055 -1.643
C -0.156 1.271 0.115
C -0.344 -0.679 4.028
H -0.652 -1.595 -4.811
H -2.053 -1.074 -3.857
C 0.148 0.290 -0.824
H -1.296 3.023 0.592
H -1.085 0.105 -4.760
N -0.135 -0.644 -3.046
H 0.853 -0.479 -0.556
H 1.969 1.102 3.406
H -1.905 1.357 -3.304
C 0.559 -1.839 -2.608
O 1.430 0.300 1.565
H -0.767 -1.448 4.671
H -0.009 -2.409 -1.864
O 0.177 1.994 2.366
S 1.336 -1.156 3.787
C 0.470 1.261 1.457
H -0.855 -0.668 3.070
C -1.397 1.318 -2.353
H 1.527 -1.586 -2.180
C 2.046 0.185 2.829
C -1.076 2.281 -0.160
O 1.354 -2.339 2.981
H -0.380 0.294 4.508

Rotational constants (GHz): 0.807, 0.215, 0.182

CC(=O)CCC(=O)O[C@@H](C)CCl, C8H13ClO3:

25
CC(=O)CCC(=O)O[C@@H](C)CCl C8H13ClO3
H 2.088 -3.492 -1.981
H -1.969 3.488 2.495
C 1.243 -1.860 -0.882
C 0.470 0.309 -0.375
H -2.354 1.961 3.335
O -2.011 0.613 1.224
C -0.723 2.384 0.289
Cl 2.598 -1.575 -3.231
O 0.438 -0.722 -1.232
C -1.516 1.706 1.387
H 2.157 -1.505 -0.410
C 0.465 -2.757 0.059
C -1.650 2.462 2.680
H 1.069 -3.616 0.348
C -0.409 1.435 -0.848
H -0.446 -3.111 -0.422
H -0.671 2.508 3.159
H -1.310 3.234 -0.068
H 0.191 2.792 0.722
O 1.137 0.332 0.629
H 0.121 1.949 -1.651
H -1.314 1.009 -1.273
H 0.645 -2.774 -2.729
C 1.558 -2.565 -2.178
H 0.195 -2.205 0.955

Rotational constants (GHz): 1.838, 0.352, 0.320